Distorted molecules, calculated forces (eV/Å, ±0.009) and positions (Å). Atoms in the order of the SMILES, hydrogens last

FC(F)(F)c1ccc([C@@H]2C=C2S)cc1

Energy above the relaxed shape: 5.346 eV

F1: force (1.324, 0.540, -1.844); at (-2.581, -2.496, 2.345)
C2: force (-1.359, -1.058, -1.301); at (-2.728, -1.674, 1.241)
F3: force (0.413, -0.696, 0.500); at (-3.378, -2.377, 0.263)
F4: force (-0.454, 1.885, 0.306); at (-3.660, -0.862, 1.672)
C5: force (-2.670, -2.315, 6.135); at (-1.530, -0.981, 0.498)
C6: force (4.134, 1.367, -2.421); at (-0.432, -0.933, 1.329)
C7: force (1.182, -1.337, 4.142); at (0.686, -0.270, 0.544)
C8: force (4.101, -2.544, 7.628); at (0.539, 0.298, -0.769)
C9: force (-10.507, 2.321, -0.048); at (1.781, 0.928, -1.324)
C10: force (3.557, 5.282, 4.540); at (2.977, 0.491, -1.203)
C11: force (1.914, -1.487, 0.079); at (2.748, 1.661, -0.509)
S12: force (-0.734, -2.151, -1.739); at (3.208, 3.009, 0.620)
C13: force (1.017, 4.413, -9.080); at (-0.697, 0.202, -1.172)
C14: force (-4.683, -2.510, 0.115); at (-1.762, -0.322, -0.662)
H15: force (-0.655, 1.118, -2.451); at (-0.254, -1.433, 2.375)
H16: force (-2.332, 0.333, -2.144); at (1.716, -0.278, 1.199)
H17: force (-0.524, 1.842, -3.704); at (1.363, 1.395, -2.115)
H18: force (6.273, -5.304, -1.352); at (3.752, -0.012, -1.274)
H19: force (-0.267, 0.504, 0.230); at (2.002, 3.528, 0.453)
H20: force (-1.413, -0.668, 1.611); at (-0.635, 0.653, -2.261)
H21: force (1.682, 0.465, 0.799); at (-2.764, -0.456, -1.191)

N#C[C@@](N)(CN)c1ccc(Cl)cc1

Energy above the relaxed shape: 5.923 eV

N1: force (-6.113, 2.639, -5.069); at (1.546, -1.402, 2.655)
C2: force (5.300, -3.810, 3.369); at (0.637, -1.039, 1.848)
C3: force (2.536, 1.581, 2.747); at (-0.365, -0.882, 0.574)
N4: force (1.277, -5.154, 4.174); at (-0.796, -2.041, -0.149)
C5: force (2.621, -0.912, -5.369); at (-1.547, -0.082, 1.379)
N6: force (-1.411, 1.270, 1.267); at (-2.089, -0.994, 2.317)
C7: force (-1.615, 0.254, -1.208); at (0.424, 0.062, -0.333)
C8: force (1.208, 2.567, -2.641); at (-0.091, 0.097, -1.625)
C9: force (-6.505, -7.256, 1.858); at (0.434, 1.122, -2.682)
C10: force (5.599, 4.884, 1.721); at (1.444, 1.782, -2.276)
Cl11: force (0.363, 0.222, -0.169); at (2.072, 2.941, -3.450)
C12: force (-12.743, -10.830, -0.745); at (2.111, 1.869, -0.984)
C13: force (0.174, 2.415, -8.650); at (1.413, 0.972, 0.080)
H14: force (-3.350, 3.041, 0.286); at (0.146, -2.809, -0.259)
H15: force (1.542, 1.724, -3.337); at (-1.357, -2.607, 0.753)
H16: force (-0.382, 0.291, 2.032); at (-2.124, 0.086, 0.402)
H17: force (-1.350, 0.225, 0.912); at (-0.883, 0.777, 1.583)
H18: force (0.610, -0.762, 0.246); at (-3.043, -0.631, 2.488)
H19: force (-0.341, -0.270, -0.494); at (-1.584, -0.879, 3.207)
H20: force (0.304, 0.226, 0.493); at (-0.874, -0.571, -1.993)
H21: force (1.423, 0.930, 0.657); at (-0.181, 1.003, -3.609)
H22: force (8.268, 7.036, 2.345); at (2.771, 2.441, -0.780)
H23: force (2.584, -0.312, 5.575); at (1.827, 0.826, 0.934)